Calculated tautomeric equilibria (isolated molecules, 298.15 K, from a machine-learned potential, ±0.017 eV)

tautomer A: tautomer B | ΔH (A to B) (eV) | ΔG (A to B) (eV)
CC(=O)ONCCCO: C=C(O)ONCCCO | 1.094 | 1.125
CC(=O)ONCCCl: C=C(O)ONCCCl | 1.033 | 1.074